# Computed acidities of CC(=O)c1ccc(C(F)(F)F)nn1 (isolated molecules, 298.15 K, machine-learned potential, ±0.6 kcal/mol)

| ion formed | atom | deprotonation enthalpy (kcal/mol) |
| --- | --- | --- |
| [CH2-]C(=O)c1ccc(C(F)(F)F)nn1 | C | 349.6 |